Geometry and vibrations (calculated, gas phase, Å, at the energy minimum):

CC(=O)ONCc1ccc(N)cc1, C9H12N2O2:

Vibrational wavenumbers, cm⁻¹: 30, 39, 59, 77, 96, 135, 196, 280, 302, 328, 364, 404, 416, 419, 450, 503, 575, 610, 629, 651, 659, 730, 779, 829, 837, 844, 861, 942, 943, 965, 972, 1018, 1034, 1045, 1068, 1089, 1140, 1149, 1198, 1238, 1272, 1304, 1307, 1344, 1357, 1370, 1405, 1472, 1476, 1482, 1488, 1512, 1560, 1634, 1657, 1675, 1798, 3057, 3063, 3111, 3145, 3165, 3166, 3180, 3182, 3184, 3407, 3568, 3671
Zero-point energy: 5.574 eV
Entropy at 298.15 K (vibrations below 60 cm^-1 counted as 60): 471.4 J/(mol K)
Rotational constants (GHz): 1.283, 0.560, 0.488

25
CC(=O)ONCc1ccc(N)cc1
C 0.4818 -0.2675 -1.2758
C -1.1172 1.6808 -1.2991
C -1.6919 -0.5794 -0.3359
H 1.8100 -1.9510 -1.1650
N 0.2600 -3.6805 0.1195
H -0.5171 -4.3094 0.2326
C 2.0300 1.6775 1.7422
C 0.5802 1.8829 1.4316
H -2.1664 1.7812 -1.5817
N -0.9414 2.6242 -0.1853
H -2.0861 -2.5055 0.5197
C -0.7783 0.2504 -0.9849
C 0.8245 -1.5686 -0.9308
O 0.4330 2.4901 0.2351
H 2.1597 1.6038 2.8165
H -1.4580 2.2683 0.6213
H 2.6340 2.4810 1.3322
H 2.3398 0.7398 1.2818
H -2.6780 -0.2025 -0.0935
H 0.9918 -4.0981 -0.4305
H -0.5129 2.0443 -2.1288
H 1.2080 0.3579 -1.7796
C -1.3630 -1.8803 0.0123
C -0.0966 -2.3919 -0.2818
O -0.3460 1.5525 2.1276

CC(=O)ONCc1cccs1, C7H9NO2S:

Vibrational wavenumbers, cm⁻¹: 25, 41, 50, 76, 126, 140, 266, 305, 357, 414, 471, 515, 570, 598, 640, 664, 691, 714, 764, 840, 846, 874, 915, 942, 960, 1012, 1046, 1058, 1069, 1096, 1125, 1204, 1264, 1273, 1326, 1359, 1397, 1406, 1471, 1475, 1481, 1487, 1514, 1574, 1801, 3066, 3066, 3121, 3145, 3181, 3204, 3224, 3256, 3404
Zero-point energy: 4.210 eV
Entropy at 298.15 K (vibrations below 60 cm^-1 counted as 60): 441.2 J/(mol K)
Rotational constants (GHz): 1.532, 0.754, 0.656

20
CC(=O)ONCc1cccs1
H 0.8974 3.7397 0.7075
H -2.1812 -0.9429 1.1369
C 0.3231 2.8348 0.6048
C -0.3965 2.4095 -0.4757
N -0.2889 -1.7583 1.3624
C 1.1142 -1.5720 -2.0184
O 1.9489 -1.0774 0.1898
O -0.1367 -1.8868 -0.0646
H 2.1473 -1.5236 -2.3440
H 0.5631 -0.7329 -2.4406
C -1.2292 -0.6511 1.5760
C 1.0636 -1.4692 -0.5259
H -1.3641 -0.5972 2.6567
H -0.4677 2.9654 -1.3974
C -1.0396 1.1643 -0.2382
H -1.6570 0.6485 -0.9592
S 0.2172 1.7303 1.9051
H 0.6398 -1.4571 1.6652
C -0.7995 0.6684 1.0152
H 0.6459 -2.4922 -2.3556

COCCNOC(C)=O, C5H11NO3:

Vibrational wavenumbers, cm⁻¹: 61, 76, 80, 114, 133, 166, 243, 274, 301, 371, 394, 453, 549, 605, 657, 813, 864, 923, 965, 995, 1040, 1059, 1068, 1099, 1166, 1179, 1202, 1240, 1277, 1296, 1327, 1387, 1404, 1432, 1461, 1481, 1482, 1486, 1500, 1507, 1518, 1524, 1794, 2976, 2998, 3019, 3058, 3060, 3067, 3119, 3137, 3146, 3180, 3429
Zero-point energy: 4.597 eV
Entropy at 298.15 K (vibrations below 60 cm^-1 counted as 60): 421.9 J/(mol K)
Rotational constants (GHz): 1.944, 1.540, 1.058

20
COCCNOC(C)=O
C 0.9841 -0.9133 -1.8296
H 1.8507 -0.3134 -1.5376
C 0.4566 -0.0478 1.6126
H 1.1889 -1.9621 -1.6342
N -1.2685 1.4280 1.0356
O -0.8753 0.1616 1.5979
H -0.8463 0.9103 -2.3419
O 1.2668 0.7865 1.2929
H 0.1461 -1.6830 2.9479
H 0.8017 -0.7775 -2.9000
H -2.0284 2.1574 -0.7064
O -0.1503 -0.5541 -1.0729
H 0.5031 -2.1232 1.2800
C -0.5069 0.7920 -1.3046
C -1.6222 1.2037 -0.3643
H -2.4256 0.4696 -0.3932
H 0.3657 1.4395 -1.1573
H -0.4082 1.9754 1.0672
C 0.7567 -1.4343 2.0842
H 1.8110 -1.5153 2.3235

CC(C)CO, C4H10O:

Vibrational wavenumbers, cm⁻¹: 123, 219, 238, 246, 265, 351, 419, 489, 830, 927, 935, 965, 983, 1082, 1133, 1186, 1205, 1264, 1285, 1348, 1381, 1407, 1420, 1458, 1496, 1498, 1511, 1521, 1526, 2988, 3026, 3028, 3031, 3045, 3098, 3104, 3114, 3136, 3864
Zero-point energy: 3.728 eV
Entropy at 298.15 K (vibrations below 60 cm^-1 counted as 60): 329.5 J/(mol K)
Rotational constants (GHz): 7.697, 3.574, 2.699

15
CC(C)CO
C 0.4129 1.4255 0.1970
H -2.5368 -0.4720 1.5127
H -0.4389 2.0161 0.5249
H 1.8005 -0.9645 -0.0736
H -1.1439 -1.6518 0.0778
H 0.9952 2.0164 -0.5096
C -0.8625 -0.7006 0.5400
H 1.0437 1.2262 1.0663
O -2.0215 0.0437 0.8919
H 0.8335 -1.6309 -1.3920
H -0.6827 0.3405 -1.2893
H 1.7472 -0.1413 -1.6287
H -0.2593 -0.9186 1.4293
C -0.0386 0.1164 -0.4348
C 1.1512 -0.7050 -0.9122

CN(C)CO, C3H9NO:

Vibrational wavenumbers, cm⁻¹: 146, 223, 244, 269, 297, 399, 444, 598, 850, 988, 1009, 1074, 1083, 1123, 1172, 1191, 1333, 1350, 1390, 1420, 1443, 1469, 1489, 1501, 1508, 1515, 1531, 2956, 2995, 3046, 3072, 3083, 3119, 3124, 3127, 3848
Zero-point energy: 3.436 eV
Entropy at 298.15 K (vibrations below 60 cm^-1 counted as 60): 322.2 J/(mol K)
Rotational constants (GHz): 6.953, 4.219, 3.356

14
CN(C)CO
O -1.1399 -1.0382 1.1915
H 1.2351 -1.6086 -0.8681
C 1.2996 -0.6349 -0.3854
N 0.0551 0.0868 -0.5893
H 0.8977 1.9865 -0.4566
C 0.1027 1.4068 0.0092
H 2.1155 -0.0776 -0.8429
H 1.5313 -0.7888 0.6745
H -1.3773 -0.2659 1.7074
C -1.0932 -0.6670 -0.1865
H -1.0961 -1.6090 -0.7290
H 0.2966 1.3841 1.0914
H -0.8416 1.9212 -0.1678
H -1.9854 -0.0954 -0.4483